Relaxed molecules, computed positions (Å). Atoms in the order of the SMILES, hydrogens last

C=CCN(C(=O)O)C(=O)OC

atom x y z
C1 0.374 1.930 -1.972
C2 0.574 1.881 -0.657
C3 1.266 0.741 0.022
N4 0.380 0.060 0.981
C5 0.330 0.619 2.288
O6 1.003 1.576 2.557
O7 -0.478 0.028 3.147
C8 -0.440 -0.963 0.581
O9 -1.227 -1.551 1.307
O10 -0.282 -1.261 -0.704
C11 -1.129 -2.322 -1.173
H12 0.702 1.127 -2.618
H13 -0.115 2.774 -2.436
H14 0.242 2.687 -0.015
H15 1.609 0.009 -0.703
H16 2.113 1.099 0.600
H17 -0.942 -0.710 2.691
H18 -0.879 -2.438 -2.221
H19 -0.927 -3.236 -0.622
H20 -2.172 -2.047 -1.052

C=C/C=C/C(=O)N(C)C

atom x y z
C1 -3.390 -1.109 -2.300
C2 -2.691 -0.824 -1.193
C3 -1.268 -0.549 -1.211
C4 -0.553 -0.259 -0.114
C5 0.911 -0.025 -0.234
O6 1.509 -0.290 -1.270
N7 1.556 0.476 0.859
C8 2.997 0.603 0.825
C9 0.912 0.932 2.072
H10 -2.906 -1.143 -3.267
H11 -4.450 -1.312 -2.263
H12 -3.192 -0.796 -0.232
H13 -0.750 -0.582 -2.162
H14 -1.038 -0.235 0.852
H15 3.428 0.143 1.715
H16 3.291 1.655 0.800
H17 3.370 0.107 -0.063
H18 -0.107 1.253 1.883
H19 0.910 0.164 2.849
H20 1.460 1.794 2.452